Computed electron affinities of radicals (gas phase, 298.15 K, ±0.6 kcal/mol)

| radical | anion | electron affinity (kcal/mol) |
| --- | --- | --- |
| CS(=O)(=O)[CH]Nc1cccc(O)c1 | CS(=O)(=O)[CH-]Nc1cccc(O)c1 | 42.5 |
| CS(=O)(=O)[CH]Nc1cccc(S)c1 | CS(=O)(=O)[CH-]Nc1cccc(S)c1 | 44.4 |
| CS(=O)(=O)C[N]c1cccc(O)c1 | CS(=O)(=O)C[N-]c1cccc(O)c1 | 56.4 |
| [CH2]S(=O)(=O)c1cccc(NCBr)c1 | [CH2-]S(=O)(=O)c1cccc(NCBr)c1 | 57.2 |
| [CH2]S(=O)(=O)CNc1cccc(O)c1 | [CH2-]S(=O)(=O)CNc1cccc(O)c1 | 58.6 |
| CS(=O)(=O)C[N]c1cccc(S)c1 | CS(=O)(=O)C[N-]c1cccc(S)c1 | 58.7 |
| [CH2]S(=O)(=O)CNc1cccc(S)c1 | [CH2-]S(=O)(=O)CNc1cccc(S)c1 | 59.0 |
| CS(=O)(=O)CNc1cccc([O])c1 | CS(=O)(=O)CNc1cccc([O-])c1 | 62.5 |
| CS(=O)(=O)CNc1cccc([S])c1 | CS(=O)(=O)CNc1cccc([S-])c1 | 63.7 |